**Computed proton affinities (gas phase, 298.15 K, ±0.5 kcal/mol)**

O=CCC(O)CC1CC1

{"ion_formed": "O=CCC([OH2+])CC1CC1", "atom": "O", "proton_affinity_kcal_per_mol": 204.4}
{"ion_formed": "OC(CC=[OH+])CC1CC1", "atom": "O", "proton_affinity_kcal_per_mol": 203.4}

O=CCC(O)C[N+](=O)[O-]

{"ion_formed": "O=CCC([OH2+])C[N+](=O)[O-]", "atom": "O", "proton_affinity_kcal_per_mol": 195.9}
{"ion_formed": "O=[N+]([O-])CC(O)CC=[OH+]", "atom": "O", "proton_affinity_kcal_per_mol": 195.6}

O=S(=O)(O)OCC(O)CC(F)(F)F

{"ion_formed": "O=S(=O)(O)OCC([OH2+])CC(F)(F)F", "atom": "O", "proton_affinity_kcal_per_mol": 189.8}
{"ion_formed": "O=S(=O)(O)[OH+]CC(O)CC(F)(F)F", "atom": "O", "proton_affinity_kcal_per_mol": 171.4}

O=S(=O)(O)OCC(O)CF

{"ion_formed": "O=S(=O)(O)OCC([OH2+])CF", "atom": "O", "proton_affinity_kcal_per_mol": 189.6}
{"ion_formed": "O=S(=O)(O)[OH+]CC(O)CF", "atom": "O", "proton_affinity_kcal_per_mol": 170.6}

O=[N+]([O-])CC(O)CCO

{"ion_formed": "O=[N+]([O-])CC([OH2+])CCO", "atom": "O", "proton_affinity_kcal_per_mol": 203.3}